# Geometry (computed, gas phase, Å, at the energy minimum)

28
C11H13NO3
C 1.925 -2.137 -0.568
H -2.800 2.816 0.731
H -1.130 0.426 2.901
H -2.881 0.683 1.264
H -3.546 1.136 2.828
C -0.424 1.499 0.372
H 2.366 -3.068 -4.218
H -1.444 2.010 3.602
O -3.233 2.694 1.583
H -0.927 0.944 -1.723
C 0.440 0.386 0.076
H 1.143 0.055 0.822
C 0.392 -0.232 -1.141
C 2.723 -3.186 -0.999
H 3.256 -3.793 -0.280
O -0.427 0.170 -2.100
H -0.623 3.167 1.644
H 0.885 -1.163 -3.627
C 2.226 -2.787 -3.183
C 1.246 -1.374 -1.517
C 1.398 -1.719 -2.857
N 2.887 -3.518 -2.283
H 1.826 -1.940 0.489
H 0.605 2.008 2.177
C -2.828 1.427 2.064
O -1.234 1.938 -0.468
C -1.428 1.451 2.666
C -0.390 2.109 1.744
SMILES: O=C(/C=C(\O)c1ccncc1)CCCO

15
C5H7FO2
H -2.838 -2.175 -1.253
H -0.066 -1.791 -1.020
H 1.211 -0.640 0.653
H 1.557 1.500 1.888
H 1.564 2.381 0.354
H -2.524 -0.154 -0.107
C 0.960 0.313 0.184
O -0.932 1.572 0.879
C -0.528 0.569 0.316
F 3.113 1.135 0.666
H 1.225 0.229 -0.871
C 1.762 1.421 0.823
C -1.477 -0.400 -0.239
O -1.926 -2.441 -1.400
C -1.101 -1.519 -0.872
SMILES: O=C(/C=C/O)CCF